**Proton affinities, calculated (gas phase, 298.15 K, from a machine-learned potential, ±0.6 kcal/mol)**

CC(=O)Cc1ccc(C(N)=O)o1:

ion formed: atom; proton affinity (kcal/mol)
- CC(=O)Cc1ccc(C(N)=[OH+])o1: O; 215.6
- CC(=[OH+])Cc1ccc(C(N)=O)o1: O; 201.8

CC(=O)Nc1ccc(C(=O)OO)o1:

- CC(=[OH+])Nc1ccc(C(=O)OO)o1: O; 203.8
- CC(=O)Nc1ccc(C(=[OH+])OO)o1: O; 200.3

CC(=O)Nc1ccc(C(C)(C)C)o1:

- CC(=[OH+])Nc1ccc(C(C)(C)C)o1: O; 212.5

CC(=O)Nc1ccc(C(F)(F)F)o1:

- CC(=[OH+])Nc1ccc(C(F)(F)F)o1: O; 202.6

CC(=O)Nc1ccc(CO)o1:

- CC(=[OH+])Nc1ccc(CO)o1: O; 209.4

CC(=O)Nc1ccc(N(C)C)o1:

- CC(=O)Nc1ccc([NH+](C)C)o1: N; 218.4
- CC(=[OH+])Nc1ccc(N(C)C)o1: O; 217.0

CC(=O)Nc1ccc(OC(C)=O)o1:

- CC(=O)Oc1ccc(NC(C)=[OH+])o1: O; 215.4

CC(=O)Nc1ccc(S(C)(=O)=O)o1:

- CC(=[OH+])Nc1ccc(S(C)(=O)=O)o1: O; 205.0
- CC(=O)Nc1ccc(S(C)(=O)=[OH+])o1: O; 198.7

CC(=O)Nc1ccco1 (2-acetamidofuran):

- CC(=[OH+])Nc1ccco1: O; 208.9

CC(=O)Oc1ccc(-c2ccccc2)o1:

- CC(=[OH+])Oc1ccc(-c2ccccc2)o1: O; 197.4

CC(=O)Oc1ccc(-c2ccncc2)o1:

- CC(=O)Oc1ccc(-c2cc[nH+]cc2)o1: N; 232.5
- CC(=[OH+])Oc1ccc(-c2ccncc2)o1: O; 192.5

CC(=O)Oc1ccc(C(=O)N=[N+]=[N-])o1:

- CC(=O)Oc1ccc(C(=[OH+])N=[N+]=[N-])o1: O; 207.8
- CC(=[OH+])Oc1ccc(C(=O)N=[N+]=[N-])o1: O; 191.9